Calculated deprotonation enthalpies (isolated molecules, 298.15 K, ±0.5 kcal/mol)

C1NCc2nn[nH]c2O1:

{"ion_formed": "C1NCc2nn[n-]c2O1", "atom": "N", "deprotonation_enthalpy_kcal_per_mol": 339.4}

C1NCc2nnoc2N1:

{"ion_formed": "C1[N-]c2onnc2CN1", "atom": "N", "deprotonation_enthalpy_kcal_per_mol": 345.0}
{"ion_formed": "C1[N-]Cc2nnoc2N1", "atom": "N", "deprotonation_enthalpy_kcal_per_mol": 370.0}